Computed bonds broken and formed (isolated molecules, 298.15 K, bond dissociation enthalpies in kcal/mol, ±0.5 kcal/mol)

c1c(C2CC2)noc1C1CC1 + [H][H] (hydrogen) → c1cc(C2CC2)no1 + C1CC1 (cyclopropane)
Broken: C-C in c1c(C2CC2)noc1C1CC1 120.2, H-H in [H][H] (hydrogen) 104.1
Formed: C-H in c1cc(C2CC2)no1 118.1, C-H in C1CC1 (cyclopropane) 108.7
ΔH = 224.3 - 226.8 = -2.5 kcal/mol